# Computed bond strengths of O=C(O)C1C=CC(c2ccco2)C=C1 (isolated molecules, 298.15 K, from a machine-learned potential, ±0.6 kcal/mol)

{"bond": "C-H", "radicals_formed": "O=C(O)C1C=CC(c2[c]cco2)C=C1 + [H]", "bond_dissociation_enthalpy_kcal_per_mol": 120.3}
{"bond": "C-H", "radicals_formed": "O=C(O)C1C=CC(c2c[c]co2)C=C1 + [H]", "bond_dissociation_enthalpy_kcal_per_mol": 119.8}
{"bond": "C-H", "radicals_formed": "O=C(O)C1C=CC(c2cc[c]o2)C=C1 + [H]", "bond_dissociation_enthalpy_kcal_per_mol": 119.8}
{"bond": "C-H", "radicals_formed": "O=C(O)C1C=[C]C(c2ccco2)C=C1 + [H]", "bond_dissociation_enthalpy_kcal_per_mol": 110.9}
{"bond": "C-H", "radicals_formed": "O=C(O)C1[C]=CC(c2ccco2)C=C1 + [H]", "bond_dissociation_enthalpy_kcal_per_mol": 110.7}
{"bond": "O-H", "radicals_formed": "[O]C(=O)C1C=CC(c2ccco2)C=C1 + [H]", "bond_dissociation_enthalpy_kcal_per_mol": 109.5}
{"bond": "C-O", "radicals_formed": "O=[C]C1C=CC(c2ccco2)C=C1 + [OH]", "bond_dissociation_enthalpy_kcal_per_mol": 108.8}
{"bond": "C-C", "radicals_formed": "O=C(O)C1C=C[CH]C=C1 + [c]1ccco1", "bond_dissociation_enthalpy_kcal_per_mol": 87.2}
{"bond": "C-H", "radicals_formed": "O=C(O)[C]1C=CC(c2ccco2)C=C1 + [H]", "bond_dissociation_enthalpy_kcal_per_mol": 70.0}
{"bond": "C-C", "radicals_formed": "O=[C]O + [CH]1C=CC(c2ccco2)C=C1", "bond_dissociation_enthalpy_kcal_per_mol": 67.4}
{"bond": "C-H", "radicals_formed": "O=C(O)C1C=C[C](c2ccco2)C=C1 + [H]", "bond_dissociation_enthalpy_kcal_per_mol": 67.0}